**Computed isomers (isolated molecules, 298.15 K)**

**C6H7N3OS (±0.009 eV)**

| isomer | ΔH relative to the lowest isomer listed (eV) |
| --- | --- |
| C1C[C@H]2Sc3nn[nH]c3[C@@H]2O1 | 0.615 |
| C1C[C@H]2Sc3nn[nH]c3[C@H]2O1 | 0.000 |

**C10H12S (±0.009 eV)**

| isomer | ΔH relative to the lowest isomer listed (eV) |
| --- | --- |
| c1csc([C@H]2[C@H]3CCC[C@H]32)c1 | 0.191 |
| c1csc([C@@H]2[C@H]3CCC[C@H]32)c1 | 0.000 |

**C10H12O3 (±0.02 eV)**

| isomer | ΔH relative to the lowest isomer listed (eV) |
| --- | --- |
| O=C(Cc1ccccc1)OCCO | 0.310 |
| Cc1ccc(COC(=O)CO)cc1 | 0.259 |
| Cc1ccc(CC(=O)OCO)cc1 | 0.000 |
| C=C(C)CC(=O)OC(=O)CC#CC | 2.098 |

**C8H11FO2 (±0.009 eV)**

| isomer | ΔH relative to the lowest isomer listed (eV) |
| --- | --- |
| C=C[C@H](CF)OC/C=C/C=O | 0.000 |
| C=C[C@H](CF)OC/C=C\C=O | 0.094 |